Conformers, computed (gas phase, atoms numbered as in the SMILES, hydrogens last, machine-learned potential, ±0.4 kJ/mol):

**COC(=O)NCC1CC1**

conformer: shape | energy above the lowest (kJ/mol)
1: C1-O2-C3-O4 2°; O2-C3-N5-C6 -171°; C3-N5-C6-C7 89°; N5-C6-C7-C8 -80° | 0.0
2: C1-O2-C3-O4 -2°; O2-C3-N5-C6 168°; C3-N5-C6-C7 -86°; N5-C6-C7-C8 -152° | 0.5
3: C1-O2-C3-O4 1°; O2-C3-N5-C6 -171°; C3-N5-C6-C7 -166°; N5-C6-C7-C8 -81° | 1.3
4: C1-O2-C3-O4 -1°; O2-C3-N5-C6 -179°; C3-N5-C6-C7 -100°; N5-C6-C7-C8 -34° | 3.6
5: C1-O2-C3-O4 -1°; O2-C3-N5-C6 11°; C3-N5-C6-C7 -173°; N5-C6-C7-C8 -80° | 6.4

**COC(=O)NCCN**

1: C1-O2-C3-O4 0°; O2-C3-N5-C6 171°; C3-N5-C6-C7 164°; N5-C6-C7-N8 57°; C6-C7-N8-H17 -169° | 0.0
2: C1-O2-C3-O4 1°; O2-C3-N5-C6 -169°; C3-N5-C6-C7 111°; N5-C6-C7-N8 58°; C6-C7-N8-H17 -167° | 0.6
3: C1-O2-C3-O4 0°; O2-C3-N5-C6 179°; C3-N5-C6-C7 -83°; N5-C6-C7-N8 -60°; C6-C7-N8-H17 73° | 2.7
4: C1-O2-C3-O4 0°; O2-C3-N5-C6 -180°; C3-N5-C6-C7 -99°; N5-C6-C7-N8 58°; C6-C7-N8-H17 52° | 3.6
5: C1-O2-C3-O4 0°; O2-C3-N5-C6 -173°; C3-N5-C6-C7 79°; N5-C6-C7-N8 -178°; C6-C7-N8-H17 -58° | 6.3

18
COC(=O)NCCN conformer 1, 0.0 kJ/mol
C 2.03 -2.72 -0.91
O 0.97 -1.77 -0.97
C 1.00 -0.86 0.02
O 1.84 -0.83 0.89
N -0.01 0.03 -0.12
C -0.29 0.99 0.92
C -1.18 2.08 0.35
N -2.40 1.49 -0.20
H 1.89 -3.37 -1.78
H 3.00 -2.23 -0.96
H 1.98 -3.30 0.01
H -0.75 -0.18 -0.77
H -0.78 0.52 1.77
H 0.65 1.41 1.27
H -1.37 2.82 1.14
H -0.66 2.58 -0.46
H -2.92 2.16 -0.74
H -3.01 1.18 0.55

18
COC(=O)NCCN conformer 2, 0.6 kJ/mol
C 0.23 -0.93 -3.28
O 0.67 -0.34 -2.06
C -0.34 0.02 -1.23
O -1.51 -0.18 -1.47
N 0.16 0.62 -0.12
C -0.68 0.87 1.03
C -0.27 -0.01 2.20
N 1.13 0.25 2.52
H 1.13 -1.21 -3.81
H -0.38 -1.81 -3.08
H -0.36 -0.22 -3.86
H 1.15 0.54 0.04
H -0.60 1.92 1.31
H -1.71 0.67 0.73
H -0.96 0.17 3.03
H -0.37 -1.05 1.90
H 1.49 -0.46 3.15
H 1.22 1.14 3.00

18
COC(=O)NCCN conformer 3, 2.7 kJ/mol
C 1.16 3.04 0.37
O 0.68 2.01 -0.49
C -0.09 1.10 0.15
O -0.36 1.14 1.32
N -0.51 0.15 -0.72
C -1.34 -0.96 -0.28
C -0.52 -2.09 0.32
N 0.43 -2.59 -0.67
H 1.77 2.63 1.16
H 0.34 3.59 0.80
H 1.76 3.69 -0.27
H -0.20 0.21 -1.67
H -1.88 -1.33 -1.15
H -2.05 -0.59 0.45
H -0.04 -1.73 1.24
H -1.19 -2.90 0.59
H 1.18 -1.92 -0.80
H 0.87 -3.44 -0.34

18
COC(=O)NCCN conformer 4, 3.6 kJ/mol
C -0.01 -2.54 1.95
O 0.76 -1.52 1.31
C 0.01 -0.47 0.89
O -1.18 -0.38 1.04
N 0.80 0.45 0.30
C 0.27 1.68 -0.25
C 0.07 1.62 -1.76
N -0.82 0.57 -2.23
H 0.72 -3.29 2.26
H -0.53 -2.14 2.82
H -0.73 -2.97 1.26
H 1.79 0.25 0.24
H 0.95 2.50 0.01
H -0.68 1.86 0.24
H 1.03 1.49 -2.26
H -0.32 2.59 -2.09
H -1.70 0.62 -1.73
H -0.42 -0.33 -2.00

**COC(=O)NCCl**

1: C1-O2-C3-O4 1°; O2-C3-N5-C6 -167°; C3-N5-C6-Cl7 84° | 0.0
2: C1-O2-C3-O4 1°; O2-C3-N5-C6 17°; C3-N5-C6-Cl7 77° | 4.8
3: C1-O2-C3-O4 0°; O2-C3-N5-C6 1°; C3-N5-C6-Cl7 179° | 22.1

13
COC(=O)NCCl conformer 1, 0.0 kJ/mol
C 2.09 1.09 0.67
O 0.89 0.37 0.97
C 0.06 0.23 -0.07
O 0.27 0.65 -1.19
N -1.08 -0.43 0.32
C -1.96 -0.93 -0.67
Cl -1.47 -2.55 -1.29
H 2.66 0.56 -0.09
H 1.85 2.09 0.31
H 2.64 1.13 1.60
H -1.04 -0.89 1.21
H -1.96 -0.26 -1.52
H -2.95 -1.06 -0.26

13
COC(=O)NCCl conformer 2, 4.8 kJ/mol
C -0.39 -2.08 0.54
O -0.44 -0.69 0.23
C 0.57 -0.27 -0.55
O 1.44 -0.98 -0.98
N 0.46 1.07 -0.82
C -0.35 1.96 -0.08
Cl 0.36 2.43 1.52
H -0.43 -2.67 -0.37
H 0.52 -2.31 1.09
H -1.27 -2.27 1.16
H 1.30 1.44 -1.25
H -0.48 2.88 -0.63
H -1.30 1.50 0.14

13
COC(=O)NCCl conformer 3, 22.1 kJ/mol
C 0.56 0.33 2.12
O 0.43 0.26 0.70
C -0.69 -0.38 0.30
O -1.52 -0.86 1.04
N -0.75 -0.42 -1.06
C 0.27 0.14 -1.91
Cl -0.18 -0.15 -3.60
H -0.28 0.87 2.55
H 0.61 -0.67 2.55
H 1.49 0.87 2.30
H -1.53 -0.89 -1.47
H 1.24 -0.33 -1.75
H 0.36 1.22 -1.78

**COC(=O)NCF**

1: C1-O2-C3-O4 0°; O2-C3-N5-C6 -167°; C3-N5-C6-F7 85° | 0.0
2: C1-O2-C3-O4 1°; O2-C3-N5-C6 16°; C3-N5-C6-F7 78° | 4.5

13
COC(=O)NCF conformer 1, 0.0 kJ/mol
C -2.20 -0.32 1.01
O -1.24 0.46 0.29
C -0.03 -0.12 0.20
O 0.26 -1.20 0.65
N 0.84 0.72 -0.46
C 2.08 0.24 -0.91
F 1.97 -0.36 -2.16
H -1.88 -0.47 2.03
H -3.12 0.25 0.97
H -2.33 -1.29 0.53
H 0.43 1.53 -0.90
H 2.44 -0.51 -0.22
H 2.78 1.06 -1.02

13
COC(=O)NCF conformer 2, 4.5 kJ/mol
C 0.86 -1.77 0.96
O 0.05 -0.69 0.49
C 0.52 -0.10 -0.62
O 1.52 -0.44 -1.20
N -0.31 0.91 -1.04
C -1.30 1.51 -0.23
F -0.77 2.40 0.69
H 0.36 -2.14 1.85
H 1.86 -1.42 1.19
H 0.92 -2.55 0.21
H 0.09 1.46 -1.78
H -1.83 0.74 0.33
H -1.98 2.07 -0.86

**COC(=O)NCO**

1: C1-O2-C3-O4 0°; O2-C3-N5-C6 -171°; C3-N5-C6-O7 64°; N5-C6-O7-H14 -70° | 0.0
2: C1-O2-C3-O4 2°; O2-C3-N5-C6 -11°; C3-N5-C6-O7 -68°; N5-C6-O7-H14 71° | 8.7
3: C1-O2-C3-O4 -1°; O2-C3-N5-C6 -20°; C3-N5-C6-O7 -76°; N5-C6-O7-H14 169° | 19.8
4: C1-O2-C3-O4 0°; O2-C3-N5-C6 -180°; C3-N5-C6-O7 -179°; N5-C6-O7-H14 -178° | 25.9

14
COC(=O)NCO conformer 1, 0.0 kJ/mol
C -2.09 1.49 -0.03
O -1.51 0.21 -0.30
C -0.17 0.19 -0.18
O 0.51 1.15 0.12
N 0.33 -1.05 -0.46
C 1.72 -1.28 -0.18
O 2.05 -1.18 1.19
H -3.16 1.34 -0.14
H -1.73 2.23 -0.74
H -1.85 1.81 0.98
H -0.32 -1.81 -0.41
H 1.97 -2.29 -0.49
H 2.30 -0.56 -0.76
H 1.96 -0.25 1.42

14
COC(=O)NCO conformer 2, 8.7 kJ/mol
C -0.43 -1.88 -1.12
O 0.04 -0.66 -0.54
C -0.95 0.14 -0.08
O -2.12 -0.15 -0.12
N -0.44 1.31 0.40
C 0.97 1.51 0.63
O 1.50 0.75 1.68
H -1.09 -1.67 -1.96
H 0.46 -2.40 -1.46
H -0.96 -2.47 -0.38
H -1.10 1.83 0.96
H 1.11 2.55 0.90
H 1.49 1.31 -0.30
H 1.52 -0.17 1.38

14
COC(=O)NCO conformer 3, 19.8 kJ/mol
C -2.25 -0.60 -0.27
O -0.94 -0.02 -0.27
C -0.32 -0.10 0.92
O -0.80 -0.60 1.91
N 0.91 0.50 0.88
C 1.62 0.77 -0.33
O 2.18 -0.44 -0.82
H -2.89 -0.11 0.45
H -2.19 -1.66 -0.03
H -2.63 -0.46 -1.28
H 1.46 0.31 1.70
H 0.93 1.19 -1.05
H 2.40 1.49 -0.10
H 2.51 -0.28 -1.71

14
COC(=O)NCO conformer 4, 25.9 kJ/mol
C 2.22 -1.16 -1.12
O 0.81 -1.01 -0.98
C 0.45 -0.08 -0.07
O 1.23 0.58 0.58
N -0.89 0.02 0.02
C -1.49 0.96 0.93
O -2.87 0.76 0.77
H 2.67 -1.48 -0.18
H 2.36 -1.93 -1.88
H 2.68 -0.23 -1.44
H -1.49 -0.55 -0.55
H -1.16 0.75 1.95
H -1.19 1.98 0.67
H -3.33 1.39 1.33

**COC(=O)NCOC(C)=O**

1: C1-O2-C3-O4 0°; O2-C3-N5-C6 170°; C3-N5-C6-O7 -87°; N5-C6-O7-C8 -69°; C6-O7-C8-C9 179° | 0.0
2: C1-O2-C3-O4 0°; O2-C3-N5-C6 -14°; C3-N5-C6-O7 -80°; N5-C6-O7-C8 -71°; C6-O7-C8-C9 179° | 5.9
3: C1-O2-C3-O4 -1°; O2-C3-N5-C6 168°; C3-N5-C6-O7 -81°; N5-C6-O7-C8 180°; C6-O7-C8-C9 -178° | 10.1
4: C1-O2-C3-O4 -1°; O2-C3-N5-C6 16°; C3-N5-C6-O7 77°; N5-C6-O7-C8 -179°; C6-O7-C8-C9 180° | 14.6

19
COC(=O)NCOC(C)=O conformer 1, 0.0 kJ/mol
C -0.69 -0.57 -3.53
O 0.09 -0.76 -2.35
C -0.63 -0.89 -1.22
O -1.84 -0.85 -1.17
N 0.20 -1.09 -0.16
C -0.31 -1.06 1.16
O -0.32 0.27 1.73
C 0.90 0.77 1.98
C 0.82 2.15 2.56
O 1.92 0.17 1.75
H -1.34 -1.43 -3.69
H -1.30 0.32 -3.44
H 0.02 -0.47 -4.34
H 1.19 -0.98 -0.30
H -1.35 -1.36 1.15
H 0.29 -1.69 1.81
H 1.80 2.46 2.90
H 0.09 2.18 3.37
H 0.47 2.83 1.78

19
COC(=O)NCOC(C)=O conformer 2, 5.9 kJ/mol
C 2.81 -0.85 1.61
O 1.49 -0.34 1.41
C 1.45 0.79 0.68
O 2.42 1.35 0.23
N 0.17 1.26 0.55
C -0.99 0.51 0.86
O -1.37 -0.41 -0.18
C -1.85 0.18 -1.29
C -2.20 -0.82 -2.34
O -1.96 1.38 -1.40
H 3.42 -0.13 2.15
H 2.69 -1.76 2.18
H 3.29 -1.06 0.65
H 0.07 2.02 -0.09
H -1.82 1.19 1.03
H -0.81 -0.12 1.73
H -2.77 -0.34 -3.13
H -1.28 -1.23 -2.75
H -2.77 -1.64 -1.91

19
COC(=O)NCOC(C)=O conformer 3, 10.1 kJ/mol
C 3.56 -0.49 1.22
O 2.22 -0.23 1.64
C 1.29 -0.72 0.81
O 1.52 -1.32 -0.21
N 0.04 -0.48 1.31
C -1.10 -0.67 0.49
O -1.26 0.48 -0.36
C -2.32 0.41 -1.19
C -2.39 1.61 -2.08
O -3.08 -0.52 -1.20
H 4.19 -0.00 1.96
H 3.75 -1.56 1.20
H 3.74 -0.07 0.24
H -0.02 0.18 2.07
H -1.99 -0.79 1.10
H -0.95 -1.55 -0.13
H -1.50 1.65 -2.70
H -2.41 2.52 -1.48
H -3.28 1.55 -2.70

19
COC(=O)NCOC(C)=O conformer 4, 14.6 kJ/mol
C -2.72 -0.43 1.62
O -1.33 -0.46 1.29
C -0.60 0.50 1.89
O -1.06 1.34 2.63
N 0.73 0.39 1.58
C 1.23 -0.38 0.50
O 0.99 0.32 -0.74
C 1.41 -0.33 -1.84
C 1.13 0.46 -3.08
O 1.94 -1.41 -1.79
H -2.85 -0.58 2.69
H -3.15 0.53 1.34
H -3.17 -1.24 1.06
H 1.26 1.19 1.88
H 2.30 -0.53 0.62
H 0.72 -1.34 0.46
H 1.48 -0.09 -3.94
H 1.63 1.42 -3.02
H 0.06 0.65 -3.16